Acidities of C#CCC(=O)CC=C, calculated (gas phase, 298.15 K, from a machine-learned potential, ±0.5 kcal/mol)

ion formed	atom	deprotonation enthalpy (kcal/mol)
C#C[CH-]C(=O)CC=C	C	346.5
C#CCC(=O)[CH-]C=C	C	347.5
[C-]#CCC(=O)CC=C	C	369.7